## Electron affinities of radicals (calculated, gas phase, 298.15 K, ±0.02 eV)

{"radical": "CC(C)(C)N1CCC([NH])C1", "anion": "CC(C)(C)N1CCC([NH-])C1", "electron_affinity_ev": 0.895}
{"radical": "COC(=O)[C]1CCCCC1C1CC1", "anion": "COC(=O)[C-]1CCCCC1C1CC1", "electron_affinity_ev": 1.493}
{"radical": "[O]CCc1c[nH]c2ccccc12", "anion": "[O-]CCc1c[nH]c2ccccc12", "electron_affinity_ev": 2.002}
{"radical": "COC1CCCC(C(=O)O)[N]1", "anion": "COC1CCCC(C(=O)O)[N-]1", "electron_affinity_ev": 2.165}
{"radical": "[CH2]C(=O)OC=C=CC1CO1", "anion": "[CH2-]C(=O)OC=C=CC1CO1", "electron_affinity_ev": 2.310}
{"radical": "[CH2]C(=O)Oc1csc(CO)n1", "anion": "[CH2-]C(=O)Oc1csc(CO)n1", "electron_affinity_ev": 2.394}
{"radical": "[CH2]C(=O)Oc1cnc(Cc2ccccc2)nc1", "anion": "[CH2-]C(=O)Oc1cnc(Cc2ccccc2)nc1", "electron_affinity_ev": 2.533}
{"radical": "OCCC1=C[N]c2ccccc21", "anion": "OCCc1c[n-]c2ccccc12", "electron_affinity_ev": 2.587}
{"radical": "C#CCOC(=N)[CH]C(=O)OC", "anion": "C#CCOC(=N)[CH-]C(=O)OC", "electron_affinity_ev": 2.610}
{"radical": "CC(=O)Oc1csc(C[O])n1", "anion": "CC(=O)Oc1csc(C[O-])n1", "electron_affinity_ev": 2.741}
{"radical": "CP(C)CC(O)C([O])c1ccco1", "anion": "CP(C)CC(O)C([O-])c1ccco1", "electron_affinity_ev": 2.877}
{"radical": "CP(C)CC([O])C(O)c1ccco1", "anion": "CP(C)CC([O-])C(O)c1ccco1", "electron_affinity_ev": 2.950}
{"radical": "CN(C)c1cccc(S(=O)(=O)[N]CC2CC2)c1", "anion": "CN(C)c1cccc(S(=O)(=O)[N-]CC2CC2)c1", "electron_affinity_ev": 3.061}
{"radical": "[C]#CCOC(=N)CC(=O)OC", "anion": "[C-]#CCOC(=N)CC(=O)OC", "electron_affinity_ev": 3.277}